# Reaction thermochemistry, computed (isolated molecules, 298.15 K, ±2 kJ/mol)

reaction	heat of reaction (kJ/mol)	ΔG (kJ/mol)
C=CC(C#N)OC=N + Cl (hydrogen chloride) = CC(Cl)C(C#N)OC=N	-71	-26
C=CC(C#N)OC=N + C (methane) = C=CCOC=N + CC#N (acetonitrile)	-7	-13
C=CC(C)OC=N + Br (hydrogen bromide) = CC(Br)C(C)OC=N	-83	-38
C=CC(C)OC=N + O (water) = CC(O)C(C)OC=N	-62	-11
C=CC(C=C)OC=N + ClCl (chlorine) = C=CC(Cl)(C=C)OC=N + Cl (hydrogen chloride)	-115	-112
C=CC(C=C)OC=N + Br (hydrogen bromide) = C=CC(OC=N)C(C)Br	-82	-36